## Computed geometry and vibrations (gas phase, Å, at the energy minimum)

### CCC[C@@H](Cl)C(C)(C)C, C8H17Cl

Frequencies (harmonic, cm-1): 48, 79, 96, 142, 206, 243, 244, 251, 261, 292, 303, 334, 342, 384, 424, 499, 523, 689, 758, 781, 892, 916, 932, 953, 955, 964, 1030, 1044, 1062, 1082, 1130, 1141, 1214, 1246, 1264, 1286, 1301, 1316, 1342, 1368, 1400, 1404, 1410, 1418, 1432, 1480, 1486, 1494, 1496, 1502, 1508, 1511, 1516, 1517, 1528, 3028, 3030, 3032, 3033, 3037, 3041, 3058, 3079, 3092, 3100, 3104, 3109, 3112, 3116, 3122, 3125, 3134
Zero-point energy: 148.4 kcal/mol
Entropy at 298.15 K (vibrations below 60 cm^-1 counted as 60): 441.6 J/(mol K)
Rotational constants (GHz): 1.802, 0.864, 0.688

26
CCC[C@@H](Cl)C(C)(C)C
C -1.121 3.451 -0.241
H -1.419 3.288 -1.277
H -1.288 0.855 0.703
C 0.353 -1.429 0.026
C -0.864 -1.935 0.795
C 0.090 -1.546 -1.479
C -0.006 2.497 0.164
H 1.778 -2.293 1.426
H 0.305 2.701 1.188
H -0.837 -1.059 -1.775
H 0.908 -1.112 -2.057
C 0.666 0.044 0.348
H -1.034 -2.986 0.559
H 0.869 2.663 -0.469
H -0.781 0.867 -0.979
H 1.378 -3.326 0.050
H -0.713 -1.847 1.870
H -1.766 -1.385 0.526
C -0.439 1.042 0.044
H 1.569 0.324 -0.197
C 1.566 -2.297 0.359
H 0.012 -2.599 -1.751
H -0.809 4.490 -0.141
Cl 1.129 0.230 2.088
H -2.002 3.306 0.385
H 2.454 -1.943 -0.167

### COC(=O)[C@@H]1C[C@@H]1c1ccc(OC)cc1, C12H14O3

Frequencies (harmonic, cm-1): 19, 28, 55, 90, 121, 134, 158, 176, 217, 252, 274, 298, 332, 358, 411, 422, 460, 496, 516, 563, 644, 669, 693, 738, 794, 818, 825, 844, 848, 858, 927, 949, 956, 976, 1030, 1045, 1072, 1083, 1092, 1122, 1129, 1136, 1183, 1186, 1188, 1194, 1213, 1214, 1236, 1250, 1285, 1335, 1341, 1402, 1427, 1448, 1479, 1480, 1496, 1496, 1506, 1509, 1518, 1560, 1628, 1667, 1788, 3021, 3064, 3089, 3146, 3150, 3151, 3157, 3172, 3177, 3187, 3204, 3208, 3220, 3248
Zero-point energy: 149.9 kcal/mol
Entropy at 298.15 K (vibrations below 60 cm^-1 counted as 60): 500.3 J/(mol K)
Rotational constants (GHz): 1.079, 0.345, 0.303

29
COC(=O)[C@@H]1C[C@@H]1c1ccc(OC)cc1
H -0.792 -3.165 -1.863
C 0.904 3.394 3.071
C -1.010 -2.197 -1.442
H -2.891 -2.858 -0.466
H -2.091 0.037 1.329
H 1.650 -0.762 -4.558
H 2.821 0.473 1.271
C 0.973 1.348 1.891
H 1.327 0.447 -3.282
H 0.330 2.991 3.907
C -1.013 0.120 1.312
C 0.895 -0.321 -3.918
O 1.665 2.384 2.439
H -1.032 1.978 2.377
C 1.746 0.360 1.276
H -0.636 -3.006 0.551
C -0.573 -1.040 -2.255
H -2.695 -1.045 -0.662
O -0.993 0.086 -2.158
C -2.227 -2.015 -0.578
C -0.889 -2.066 0.076
C -0.411 1.228 1.911
C 1.132 -0.730 0.689
C -0.261 -0.868 0.697
H 0.225 3.877 2.366
H 1.619 4.121 3.440
O 0.393 -1.399 -3.120
H 1.738 -1.488 0.209
H 0.095 0.116 -4.510

### COC(=O)[C@@H]1C[C@H]1c1ccc(OC)cc1, C12H14O3

Frequencies (harmonic, cm-1): 28, 51, 58, 83, 105, 148, 168, 172, 197, 244, 254, 292, 335, 366, 410, 424, 449, 455, 541, 558, 646, 691, 702, 736, 774, 821, 829, 840, 860, 891, 932, 946, 970, 973, 1025, 1032, 1066, 1076, 1084, 1114, 1129, 1149, 1183, 1186, 1198, 1206, 1212, 1217, 1236, 1251, 1288, 1327, 1339, 1381, 1440, 1454, 1479, 1480, 1496, 1500, 1506, 1509, 1518, 1561, 1629, 1668, 1783, 3021, 3066, 3089, 3148, 3148, 3158, 3171, 3174, 3178, 3180, 3204, 3206, 3220, 3247
Zero-point energy: 149.9 kcal/mol
Entropy at 298.15 K (vibrations below 60 cm^-1 counted as 60): 503.9 J/(mol K)
Rotational constants (GHz): 1.750, 0.220, 0.218

29
COC(=O)[C@@H]1C[C@H]1c1ccc(OC)cc1
C -1.162 0.166 2.508
O 2.824 -0.809 -2.778
H -2.989 0.109 4.570
C -2.255 -0.584 2.091
H 4.460 -1.787 -3.430
C 4.205 -0.771 -3.154
H 4.349 -0.096 -3.993
H -0.974 1.341 -2.428
C -0.289 0.694 1.556
O 2.983 1.386 -2.323
O -3.172 -1.144 2.926
C 0.909 0.261 -1.988
C -2.464 -0.799 0.727
H 1.272 1.663 -0.343
H 4.815 -0.434 -2.320
C 2.330 0.371 -2.372
H -3.317 -1.387 0.421
H 0.452 -0.707 -2.119
C -1.590 -0.266 -0.203
H -0.973 0.347 3.555
H -2.028 -1.389 4.638
H -3.796 -1.457 4.806
H -1.775 -0.448 -1.254
C -2.973 -0.952 4.312
H 0.560 1.275 1.890
C 0.057 1.493 -2.146
C 0.475 1.075 -0.776
H 0.549 2.356 -2.569
C -0.483 0.493 0.195